Geometry (computed, isolated molecules, Å, at the energy minimum)

24
C10H14
H -1.9682 -1.9981 1.6535
H 1.5275 3.5815 1.1701
H 0.7151 4.9077 -0.7445
C -0.5167 -2.1977 0.0741
C -0.1270 0.7698 0.7378
H 0.5198 -5.1427 -0.7180
C 1.4921 2.8237 -0.8917
C -1.2306 -1.4429 1.0854
C 0.4274 3.8684 -0.7048
H 2.5052 3.1555 -1.0576
H -0.6367 2.4336 1.8945
H -1.4790 -4.0128 0.4510
C -0.7346 -3.5016 -0.1520
C -1.0618 -0.1354 1.3764
C -0.0102 2.0598 1.0895
H -1.6737 0.2926 2.1623
H -0.5562 3.6436 -1.0888
H 0.2272 -1.6857 -0.5256
C 0.9023 3.0432 0.4690
H 0.6955 -3.7075 -1.7328
H -0.7208 -4.7513 -1.8919
C -0.0193 -4.3144 -1.1799
H 1.2155 1.9278 -1.4258
H 0.5072 0.3830 -0.0500
SMILES: C/C=C/C=C\C=C\C1CC1